# Geometry (calculated, isolated molecules, Å, at the energy minimum)

23
C7H12O3Si
C 1.5085 -1.7867 -0.0411
H 2.4522 -1.8283 0.4918
H 0.3565 5.1400 -0.3407
C -0.9038 2.1872 -0.5031
H 0.5937 0.8525 0.3822
H 0.5603 -1.7914 -1.9212
H 0.4298 -0.9498 1.5979
H -0.6019 4.5070 -1.7080
H -0.2985 -4.4023 0.6819
C 0.2964 -1.7237 0.8338
H 1.2298 -3.7414 2.4334
H -1.3706 4.7362 -0.1308
C -1.1644 -0.1885 -0.2430
O -0.0171 3.1656 -0.2352
O -1.9683 2.3911 -1.0376
H -2.1292 -0.0923 -0.7214
C 1.4895 -1.8337 -1.3713
H -1.1246 -3.2508 2.6477
Si -0.0017 -3.3846 1.7029
C -0.3895 0.8877 -0.0572
C -0.4442 4.4707 -0.6332
O -0.9107 -1.4602 0.1068
H 2.4076 -1.9044 -1.9346
SMILES: C=C[C@H]([SiH3])O/C=C/C(=O)OC

23
C7H12O3Si
H 1.1060 0.1869 -1.9453
H 0.1167 2.2028 0.2504
C 1.9724 0.6662 0.6316
C -2.2005 -0.3544 -0.0253
H -2.2111 1.8285 -0.1469
H 2.3090 -0.9576 2.8435
H -4.1133 -2.0253 0.6168
O -1.6510 -1.4192 0.1157
H -3.8249 -2.0972 -1.1272
H 4.3022 -0.3682 1.6208
C -1.5781 0.9718 0.0180
C 2.5961 0.9881 -0.6886
H 2.7524 -1.9684 0.6814
H 2.0022 1.5517 1.2788
O -3.5275 -0.2364 -0.2576
H 3.5625 1.4772 -0.6352
C -4.2193 -1.4846 -0.3203
C 2.0625 0.6848 -1.8714
O 0.6164 0.2224 0.5003
H 2.5794 0.9289 -2.7872
H -5.2582 -1.2340 -0.5026
Si 2.8822 -0.7549 1.5019
C -0.2760 1.1910 0.2484
SMILES: C=C[C@H]([SiH3])O/C=C\C(=O)OC

38
C13H19N3O2S
C 0.6110 2.0929 -0.2058
S -1.1198 0.8100 -1.7947
H 1.9512 -3.7917 -1.4878
C -1.4718 -1.3442 0.5291
H 1.9420 3.6379 -0.8715
H 1.2799 1.3703 -0.6785
H -1.2642 1.3782 0.3518
C 0.2049 -3.8067 0.5446
H -2.3634 -0.9083 0.0823
H 0.0751 -2.6125 2.3325
C 0.3561 -2.7425 -0.5145
N -0.7893 1.7033 -0.4789
H -0.7803 -4.1445 2.4279
C 0.4756 4.3379 0.5485
O -0.5414 1.4887 -2.9082
C -0.4427 -1.5975 -0.5459
H -2.4128 -3.2720 0.7006
O -2.5142 0.5119 -1.7481
C 1.3205 -2.9093 -1.5109
C -0.5506 -3.3088 1.7674
H -1.0596 -0.5982 1.2185
H -0.3365 -4.6529 0.1120
H 0.5468 3.6831 2.6394
H 0.3218 3.7494 -1.5810
H 0.8749 5.3489 0.5425
H -2.4358 -2.3224 2.1770
H 2.1057 3.6873 1.8019
N 1.5470 -2.0604 -2.5081
C 0.7792 -0.9677 -2.5439
H 0.9479 -0.2704 -3.3517
H -0.6107 4.3941 0.6210
C -0.2083 -0.7004 -1.6025
N 0.7793 2.1105 1.2422
C -1.8186 -2.5973 1.3221
H 1.4983 1.4708 1.5406
H 1.1926 -4.1797 0.8192
C 1.0354 3.4934 1.6855
C 0.8745 3.5193 -0.6749
SMILES: O=S(=O)(N[C@H]1CCCN1)c1cncc2c1CCCC2

29
C10H13NO4S
O -0.8611 3.6902 1.0312
O 1.1363 2.6494 2.1096
C 1.5910 -0.8512 -1.4699
C -1.1645 1.4897 2.3276
H -0.9673 -3.6426 -0.7366
H -1.1478 2.5257 -1.3210
H 0.8120 0.9347 0.1870
H -1.7320 -1.4675 -1.6048
H 1.4426 -4.0391 -0.3239
O -0.4041 -0.0389 4.0180
H 2.3103 -0.0706 -1.6833
H 3.0800 -2.2445 -0.8018
H -1.5152 2.0956 3.1580
H -1.0403 0.6248 -2.8910
C 1.1069 -3.0839 -0.7018
C -0.8006 1.5521 -0.9853
H -2.0048 1.2167 1.6901
C 0.2362 -0.6145 -1.6990
C -0.2476 -2.8609 -0.9355
C -0.4827 0.2582 2.8603
N 0.2644 1.7660 -0.0059
C 2.0258 -2.0771 -0.9722
H 0.5677 1.2921 -2.6172
H -1.6501 1.0147 -0.5484
C -0.6767 -1.6352 -1.4278
H 0.4344 -1.2703 2.2635
O 0.0121 -0.5010 1.8592
S -0.0779 2.5497 1.3726
C -0.2470 0.7377 -2.1515
SMILES: O=C(O)CS(=O)(=O)NCCc1ccccc1

34
C10H10BN7O6
H 3.6883 -0.9879 1.9201
C 2.7525 -0.9755 1.3867
N 0.9048 -0.2352 0.6719
H 1.8117 -3.7649 -1.3060
H -1.3598 -2.7449 -2.9459
O -0.9734 0.5869 -0.3538
O 3.8589 -3.7945 1.1327
C -2.3488 4.1596 0.6454
C -0.0863 0.7007 0.4516
H -0.3731 -3.0802 -0.1393
H -2.1003 2.2844 -0.3451
O -3.9144 3.8875 -0.9534
O 0.0849 1.7593 1.2718
C -0.4750 -3.3613 -2.7615
C -1.6117 4.6951 1.6713
O 2.4677 -4.2147 -0.7267
H 4.2244 -4.6457 0.8826
C -1.7923 5.9401 2.3365
N -1.9246 6.9474 2.8896
H -0.7885 -4.2658 -2.2429
N -3.4841 4.6293 -0.0741
C -0.7578 2.8138 1.2052
B 2.8553 -3.4163 0.2909
H 0.8995 -1.8861 -2.4673
H -0.8992 -1.5541 -0.8440
O -3.9318 5.7184 0.2385
N 0.5331 -2.6783 -1.9530
C 1.0144 -1.5130 0.1314
C -0.0366 -2.1989 -0.6899
H -0.0381 -3.6488 -3.7140
N -0.6049 3.8273 2.0141
N -1.7941 2.9483 0.3491
N 1.9898 0.0864 1.4518
C 2.2094 -2.0186 0.5756
SMILES: CNCc1c(B(O)O)cnn1C(=O)Oc1nc(C#N)c([N+](=O)[O-])[nH]1

18
C5H8ClNO3
O -0.0845 1.8254 -1.7607
H 0.1810 -3.6288 2.1134
O -1.0533 1.5450 0.2576
H -0.2930 -2.0614 2.8006
C 0.4877 -2.5972 2.2655
H 1.4668 0.0247 -0.7711
N 0.1664 -0.8257 0.6366
H 0.0643 -0.7545 -1.4622
C -0.3365 1.1468 -0.6189
H 1.3945 -2.6033 2.8661
H -0.8913 3.5426 -0.9561
C 0.4037 -0.1594 -0.6119
H -0.2301 3.6227 -2.6335
O 1.5868 -2.4947 0.1385
C -0.7814 3.0392 -1.9090
H -0.4765 -0.3972 1.2790
Cl -2.4089 2.7642 -2.5577
C 0.8042 -1.9884 0.9238
SMILES: CC(=O)NCC(=O)OCCl